# Effects of one substituent (calculated, isolated molecules, 298.15 K, from a machine-learned potential, ±0.02 eV)

## Addition of hydrogen cyanide to the carbonyl group with C#N

{"substituent": "carboxymethyl", "molecule": "C[Si](C)(C)CC(=O)CCC(=O)O", "product": "C[Si](C)(C)CC(O)(C#N)CCC(=O)O", "reaction_enthalpy_ev": -0.256}
{"substituent": "ethyl", "molecule": "CCCC(=O)C[Si](C)(C)C", "product": "CCCC(O)(C#N)C[Si](C)(C)C", "reaction_enthalpy_ev": -0.310}
{"substituent": "carbamoyl", "molecule": "C[Si](C)(C)CC(=O)CC(N)=O", "product": "C[Si](C)(C)CC(O)(C#N)CC(N)=O", "reaction_enthalpy_ev": -0.388}
{"substituent": "cyanomethyl", "molecule": "C[Si](C)(C)CC(=O)CCC#N", "product": "C[Si](C)(C)CC(O)(C#N)CCC#N", "reaction_enthalpy_ev": -0.254}
{"substituent": "H", "molecule": "CC(=O)C[Si](C)(C)C", "product": "CC(O)(C#N)C[Si](C)(C)C", "reaction_enthalpy_ev": -0.301}
{"substituent": "4-chlorophenyl", "molecule": "C[Si](C)(C)CC(=O)Cc1ccc(Cl)cc1", "product": "C[Si](C)(C)CC(O)(C#N)Cc1ccc(Cl)cc1", "reaction_enthalpy_ev": -0.378}
{"substituent": "2-thienyl", "molecule": "C[Si](C)(C)CC(=O)Cc1cccs1", "product": "C[Si](C)(C)CC(O)(C#N)Cc1cccs1", "reaction_enthalpy_ev": -0.414}

## Bond dissociation enthalpy

{"substituent": "H", "molecule": "CCc1cccs1 (2-ethylthiophene)", "product": "CCc1[c]ccs1 + [H]", "bond_dissociation_enthalpy_ev": 4.998}
{"substituent": "4-nitrophenyl", "molecule": "CCc1ccc(-c2ccc([N+](=O)[O-])cc2)s1", "product": "CCc1[c]cc(-c2ccc([N+](=O)[O-])cc2)s1 + [H]", "bond_dissociation_enthalpy_ev": 5.012}
{"substituent": "acetyl", "molecule": "CCc1ccc(C(C)=O)s1", "product": "CCc1[c]cc(C(C)=O)s1 + [H]", "bond_dissociation_enthalpy_ev": 5.002}
{"substituent": "4-(trifluoromethyl)phenyl", "molecule": "CCc1ccc(-c2ccc(C(F)(F)F)cc2)s1", "product": "CCc1[c]cc(-c2ccc(C(F)(F)F)cc2)s1 + [H]", "bond_dissociation_enthalpy_ev": 5.005}
{"substituent": "vinyl", "molecule": "C=Cc1ccc(CC)s1", "product": "C=Cc1c[c]c(CC)s1 + [H]", "bond_dissociation_enthalpy_ev": 5.000}
{"substituent": "trifluoromethyl", "molecule": "CCc1ccc(C(F)(F)F)s1", "product": "CCc1[c]cc(C(F)(F)F)s1 + [H]", "bond_dissociation_enthalpy_ev": 5.029}
{"substituent": "benzyl", "molecule": "CCc1ccc(Cc2ccccc2)s1", "product": "CCc1[c]cc(Cc2ccccc2)s1 + [H]", "bond_dissociation_enthalpy_ev": 4.990}
{"substituent": "allyl", "molecule": "C=CCc1ccc(CC)s1", "product": "C=CCc1c[c]c(CC)s1 + [H]", "bond_dissociation_enthalpy_ev": 4.987}
{"substituent": "cyano", "molecule": "CCc1ccc(C#N)s1", "product": "CCc1[c]cc(C#N)s1 + [H]", "bond_dissociation_enthalpy_ev": 5.033}
{"substituent": "methylthio", "molecule": "CCc1ccc(SC)s1", "product": "CCc1[c]cc(SC)s1 + [H]", "bond_dissociation_enthalpy_ev": 4.986}
{"substituent": "ethynyl", "molecule": "C#Cc1ccc(CC)s1", "product": "C#Cc1c[c]c(CC)s1 + [H]", "bond_dissociation_enthalpy_ev": 5.009}
{"substituent": "2-furyl", "molecule": "CCc1ccc(-c2ccco2)s1", "product": "CCc1[c]cc(-c2ccco2)s1 + [H]", "bond_dissociation_enthalpy_ev": 5.004}

{"substituent": "cyclopropyl", "molecule": "C#CCC(CN)CC1CC1", "product": "C#CCC(C[NH])CC1CC1 + [H]", "bond_dissociation_enthalpy_ev": 4.305}
{"substituent": "propynyl", "molecule": "C#CCC(CN)CC#CC", "product": "C#CCC(C[NH])CC#CC + [H]", "bond_dissociation_enthalpy_ev": 4.312}
{"substituent": "H", "molecule": "C#CCC(C)CN", "product": "C#CCC(C)C[NH] + [H]", "bond_dissociation_enthalpy_ev": 4.298}
{"substituent": "benzyl", "molecule": "C#CCC(CN)CCc1ccccc1", "product": "C#CCC(C[NH])CCc1ccccc1 + [H]", "bond_dissociation_enthalpy_ev": 4.305}
{"substituent": "dimethylphosphino", "molecule": "C#CCC(CN)CP(C)C", "product": "C#CCC(C[NH])CP(C)C + [H]", "bond_dissociation_enthalpy_ev": 4.302}
{"substituent": "4-methylphenyl", "molecule": "C#CCC(CN)Cc1ccc(C)cc1", "product": "C#CCC(C[NH])Cc1ccc(C)cc1 + [H]", "bond_dissociation_enthalpy_ev": 4.297}